Bonds broken and formed, calculated (gas phase, 298.15 K, bond dissociation enthalpies in kJ/mol, machine-learned potential, ±2 kJ/mol)

NC(=O)C1CC(Br)C(=O)O1 + ClCl -> NC(=O)C1CC(Cl)(Br)C(=O)O1 + Cl
Broken: C-H in NC(=O)C1CC(Br)C(=O)O1 383.6, Cl-Cl in ClCl 242.0
Formed: C-Cl in NC(=O)C1CC(Cl)(Br)C(=O)O1 295.0, H-Cl in Cl 431.1
ΔH = 625.6 - 726.1 = -100.5 kJ/mol